Conformers (computed, gas phase, atoms numbered as in the SMILES, hydrogens last, ±0.1 kcal/mol)

**C[C@H]1NC[C@@H](C#CC2CCC2)C[C@@H]1S(C)(=O)=O**

conformer: shape | relative energy (kcal/mol)
1: C12-C13-S14-C15 160°; C1 on C2 axial; C6 on C5 equatorial; S14 on C13 axial; hydrogen bond N3-H···O16 2.27 Å | 0.00
2: C12-C13-S14-C15 49°; C1 on C2 equatorial; C6 on C5 axial; S14 on C13 equatorial | 0.25
3: C12-C13-S14-C15 148°; C1 on C2 equatorial; C6 on C5 axial; S14 on C13 equatorial | 0.50
4: C12-C13-S14-C15 -78°; C1 on C2 equatorial; C6 on C5 axial; S14 on C13 equatorial | 0.69
5: C12-C13-S14-C15 -66°; C1 on C2 axial; C6 on C5 equatorial; S14 on C13 axial | 2.39

**CC(C)CC(=O)/N=C/c1ccc([N+](=O)[O-])cc1**

1: C1-C2-C4-C5 -68°; C2-C4-C5-O6 -15°; C4-C5-N7-C8 -138°; N7-C8-C9-C10 0°; C11-C12-N13-O14 179° | 0.00
2: C1-C2-C4-C5 -177°; C2-C4-C5-O6 -127°; C4-C5-N7-C8 -137°; N7-C8-C9-C10 180°; C11-C12-N13-O14 1° | 0.11
3: C1-C2-C4-C5 173°; C2-C4-C5-O6 -60°; C4-C5-N7-C8 133°; N7-C8-C9-C10 -1°; C11-C12-N13-O14 0° | 0.72
4: C1-C2-C4-C5 -62°; C2-C4-C5-O6 -67°; C4-C5-N7-C8 134°; N7-C8-C9-C10 179°; C11-C12-N13-O14 177° | 0.73

**CC(C)CC(=O)/N=C\c1ccc([N+](=O)[O-])cc1**

1: C1-C2-C4-C5 -69°; C2-C4-C5-O6 -9°; C4-C5-N7-C8 -90°; N7-C8-C9-C10 153°; C11-C12-N13-O14 0° | 0.00
2: C1-C2-C4-C5 -68°; C2-C4-C5-O6 -12°; C4-C5-N7-C8 -90°; N7-C8-C9-C10 -31°; C11-C12-N13-O14 2° | 0.00
3: C1-C2-C4-C5 -58°; C2-C4-C5-O6 116°; C4-C5-N7-C8 -91°; N7-C8-C9-C10 -25°; C11-C12-N13-O14 2° | 0.74
4: C1-C2-C4-C5 -169°; C2-C4-C5-O6 -114°; C4-C5-N7-C8 -106°; N7-C8-C9-C10 -46°; C11-C12-N13-O14 1° | 0.84

**CN/C(=N/c1cnccn1)[C@H]1CCC[C@H](C#N)C1**

1: C1-N2-C3-N4 -3°; C3-N4-C5-C6 -142°; N2-C3-C11-C12 -46°; C3 on C11 equatorial; C16 on C15 axial | 0.00
2: C1-N2-C3-N4 0°; C3-N4-C5-C6 130°; N2-C3-C11-C12 141°; C3 on C11 equatorial; C16 on C15 axial | 1.14
3: C1-N2-C3-N4 -5°; C3-N4-C5-C6 140°; N2-C3-C11-C12 -75°; C3 on C11 equatorial; C16 on C15 axial | 1.29

**CN/C(=N\c1cnccn1)[C@H]1CCC[C@H](C#N)C1**

1: C1-N2-C3-N4 -179°; C3-N4-C5-C6 -179°; N2-C3-C11-C12 91°; C3 on C11 equatorial; C16 on C15 axial; hydrogen bond N2-H···N10 1.86 Å | 0.00
2: C1-N2-C3-N4 175°; C3-N4-C5-C6 -178°; N2-C3-C11-C12 152°; C3 on C11 axial; C16 on C15 equatorial; hydrogen bond N2-H···N10 1.85 Å | 2.54
3: C1-N2-C3-N4 -9°; C3-N4-C5-C6 140°; N2-C3-C11-C12 129°; C3 on C11 equatorial; C16 on C15 axial | 5.79